Conformers of NCCO[C@H](O)[C@H]1CCc2ncn(/C=N\O)c2O1 (computed, gas phase, atoms numbered as in the SMILES, hydrogens last, ±0.004 eV):

conformer: shape | energy above the lowest (eV)
1: H19-N1-C2-C3 162°; N1-C2-C3-O4 -67°; C2-C3-O4-C5 111°; C3-O4-C5-O6 -54°; O4-C5-O6-H26 -24°; hydrogen bond O6-H···N1 1.92 Å | 0.000
2: H19-N1-C2-C3 -178°; N1-C2-C3-O4 -61°; C2-C3-O4-C5 -178°; C3-O4-C5-O6 -58°; O4-C5-O6-H26 -68° | 0.030
3: H19-N1-C2-C3 43°; N1-C2-C3-O4 -55°; C2-C3-O4-C5 -84°; C3-O4-C5-O6 -99°; O4-C5-O6-H26 -42° | 0.041
4: H19-N1-C2-C3 -178°; N1-C2-C3-O4 62°; C2-C3-O4-C5 -170°; C3-O4-C5-O6 -77°; O4-C5-O6-H26 -50° | 0.052
5: H19-N1-C2-C3 -75°; N1-C2-C3-O4 177°; C2-C3-O4-C5 178°; C3-O4-C5-O6 -67°; O4-C5-O6-H26 -70° | 0.092